## Conformers, calculated (isolated molecules, atoms numbered as in the SMILES, hydrogens last, machine-learned potential, ±0.4 kJ/mol)

### O=C(O)[C@H]1CC[C@@H](/C(=N/O)B(O)O)C1

{"conformer": "1", "shape": "O1-C2-O3-H15 -1°; O1-C2-C4-C5 -31°; C6-C7-C8-N9 -123°; C8-N9-O10-H22 -180°; C7-C8-B11-O12 0°; hydrogen bond O13-H···O10 1.85 Å", "relative_energy_kj_per_mol": 0.00}
{"conformer": "2", "shape": "O1-C2-O3-H15 1°; O1-C2-C4-C5 -84°; C6-C7-C8-N9 9°; C8-N9-O10-H22 -179°; C7-C8-B11-O12 -176°; hydrogen bond O12-H···O10 1.88 Å", "relative_energy_kj_per_mol": 2.46}
{"conformer": "3", "shape": "O1-C2-O3-H15 -1°; O1-C2-C4-C5 -16°; C6-C7-C8-N9 110°; C8-N9-O10-H22 180°; C7-C8-B11-O12 -10°; hydrogen bond O13-H···O10 1.89 Å", "relative_energy_kj_per_mol": 15.12}
{"conformer": "4", "shape": "O1-C2-O3-H15 -178°; O1-C2-C4-C5 -2°; C6-C7-C8-N9 110°; C8-N9-O10-H22 180°; C7-C8-B11-O12 176°; hydrogen bond O12-H···O10 1.88 Å", "relative_energy_kj_per_mol": 18.98}
{"conformer": "5", "shape": "O1-C2-O3-H15 1°; O1-C2-C4-C5 131°; C6-C7-C8-N9 109°; C8-N9-O10-H22 1°; C7-C8-B11-O12 176°; hydrogen bond O10-H···O12 1.82 Å", "relative_energy_kj_per_mol": 33.35}

### O=C(O)[C@H]1CC[C@@H](/C(=N\O)B(O)O)C1

{"conformer": "1", "shape": "O1-C2-O3-H15 1°; O1-C2-C4-C5 -91°; C6-C7-C8-N9 -129°; C8-N9-O10-H22 179°; C7-C8-B11-O12 -1°; hydrogen bond O13-H···N9 2.24 Å", "relative_energy_kj_per_mol": 0.00}
{"conformer": "2", "shape": "O1-C2-O3-H15 -1°; O1-C2-C4-C5 -9°; C6-C7-C8-N9 -120°; C8-N9-O10-H22 180°; C7-C8-B11-O12 3°; hydrogen bond O13-H···N9 2.23 Å", "relative_energy_kj_per_mol": 0.07}
{"conformer": "3", "shape": "O1-C2-O3-H15 0°; O1-C2-C4-C5 -64°; C6-C7-C8-N9 -129°; C8-N9-O10-H22 179°; C7-C8-B11-O12 0°; hydrogen bond O13-H···N9 2.25 Å", "relative_energy_kj_per_mol": 0.32}
{"conformer": "4", "shape": "O1-C2-O3-H15 -1°; O1-C2-C4-C5 -21°; C6-C7-C8-N9 -127°; C8-N9-O10-H22 180°; C7-C8-B11-O12 -180°; hydrogen bond O12-H···N9 2.25 Å", "relative_energy_kj_per_mol": 0.47}
{"conformer": "5", "shape": "O1-C2-O3-H15 -1°; O1-C2-C4-C5 -17°; C6-C7-C8-N9 -118°; C8-N9-O10-H22 180°; C7-C8-B11-O12 -180°; hydrogen bond O12-H···N9 2.22 Å", "relative_energy_kj_per_mol": 0.62}

### OB(O)CCCF

{"conformer": "1", "shape": "H8-O1-B2-O3 -2°; O1-B2-O3-H9 176°; O1-B2-C4-C5 151°; B2-C4-C5-C6 80°; C4-C5-C6-F7 -68°", "relative_energy_kj_per_mol": 0.00}
{"conformer": "2", "shape": "H8-O1-B2-O3 -179°; O1-B2-O3-H9 -1°; O1-B2-C4-C5 -163°; B2-C4-C5-C6 67°; C4-C5-C6-F7 61°", "relative_energy_kj_per_mol": 4.38}
{"conformer": "3", "shape": "H8-O1-B2-O3 -1°; O1-B2-O3-H9 -180°; O1-B2-C4-C5 12°; B2-C4-C5-C6 70°; C4-C5-C6-F7 179°", "relative_energy_kj_per_mol": 8.20}
{"conformer": "4", "shape": "H8-O1-B2-O3 2°; O1-B2-O3-H9 -5°; O1-B2-C4-C5 130°; B2-C4-C5-C6 -68°; C4-C5-C6-F7 59°", "relative_energy_kj_per_mol": 16.76}

15
OB(O)CCCF conformer 1, 0.00 kJ/mol
O 0.088 0.157 -2.857
B 0.129 -0.249 -1.554
O 0.321 -1.573 -1.309
C -0.048 0.874 -0.453
C -0.674 0.490 0.892
C 0.254 -0.182 1.871
F 0.622 -1.464 1.428
H 0.241 -0.580 -3.452
H 0.397 -1.771 -0.372
H -0.645 1.665 -0.909
H 0.932 1.331 -0.274
H -1.552 -0.144 0.752
H -1.026 1.391 1.400
H -0.221 -0.323 2.839
H 1.181 0.378 1.995

15
OB(O)CCCF conformer 2, 4.38 kJ/mol
O 2.331 -0.974 -0.879
B 1.142 -0.860 -0.212
O 1.116 -1.270 1.088
C -0.178 -0.322 -0.882
C -1.271 0.111 0.094
C -0.889 1.337 0.884
F -0.677 2.409 0.017
H 2.290 -0.651 -1.779
H 1.970 -1.604 1.369
H -0.563 -1.126 -1.519
H 0.050 0.502 -1.562
H -1.477 -0.688 0.808
H -2.200 0.320 -0.439
H -1.679 1.632 1.572
H 0.036 1.183 1.440

15
OB(O)CCCF conformer 3, 8.20 kJ/mol
O 0.048 1.958 0.321
B -0.932 1.122 -0.116
O -2.224 1.567 -0.023
C -0.547 -0.278 -0.728
C 0.902 -0.719 -0.517
C 1.167 -1.054 0.930
F 2.483 -1.471 1.086
H -0.309 2.789 0.642
H -2.868 0.935 -0.338
H -0.746 -0.217 -1.803
H -1.232 -1.048 -0.359
H 1.584 0.074 -0.821
H 1.128 -1.600 -1.119
H 0.526 -1.870 1.269
H 1.019 -0.187 1.573

15
OB(O)CCCF conformer 4, 16.76 kJ/mol
O 1.186 1.898 0.861
B 0.688 0.633 0.997
O 1.398 -0.411 1.526
C -0.809 0.361 0.597
C -0.978 -0.841 -0.335
C -0.388 -0.583 -1.698
F 0.972 -0.296 -1.575
H 2.097 2.006 1.137
H 2.313 -0.221 1.734
H -1.369 0.172 1.518
H -1.247 1.251 0.143
H -0.502 -1.722 0.098
H -2.035 -1.079 -0.477
H -0.851 0.282 -2.174
H -0.475 -1.449 -2.353